Bond dissociation enthalpy by substituent, calculated (gas phase, 298.15 K, ±1.7 kJ/mol):

{"substituent": "carboxy", "molecule": "O=CCOCC(=O)O", "product": "O=CCO[CH]C(=O)O + [H]", "bond_dissociation_enthalpy_kj_per_mol": 365}
{"substituent": "dimethylphosphino", "molecule": "CP(C)COCC=O", "product": "CP(C)[CH]OCC=O + [H]", "bond_dissociation_enthalpy_kj_per_mol": 389}
{"substituent": "mercapto", "molecule": "O=CCOCS", "product": "O=CCO[CH]S + [H]", "bond_dissociation_enthalpy_kj_per_mol": 396}
{"substituent": "H", "molecule": "COCC=O", "product": "[CH2]OCC=O + [H]", "bond_dissociation_enthalpy_kj_per_mol": 404}
{"substituent": "chloro", "molecule": "O=CCOCCl", "product": "O=CCO[CH]Cl + [H]", "bond_dissociation_enthalpy_kj_per_mol": 406}